Calculated electron affinities of radicals (isolated molecules, 298.15 K, ±0.5 kcal/mol)

| radical | anion | electron affinity (kcal/mol) |
| --- | --- | --- |
| [CH2]C(=O)ON1CCC(C(C)C)C1 | [CH2-]C(=O)ON1CCC(C(C)C)C1 | 42.2 |
| [CH2]C(=O)NCC=CC(=O)O | [CH2-]C(=O)NCC=CC(=O)O | 42.3 |
| CN(C)C(CBr)C[CH]S(C)(=O)=O | CN(C)C(CBr)C[CH-]S(C)(=O)=O | 52.7 |
| [CH2]S(=O)(=O)CCC(CBr)N(C)C | [CH2-]S(=O)(=O)CCC(CBr)N(C)C | 55.5 |
| N#Cc1ccc2ccc(C([NH])=O)nc2c1 | N#Cc1ccc2ccc(C([NH-])=O)nc2c1 | 78.1 |
| CSCC=CC(=O)[CH]C(=O)O | CSCC=CC(=O)[CH-]C(=O)O | 81.6 |
| CC(=O)[N]CC=CC(=O)O | CC(=O)[N-]CC=CC(=O)O | 83.5 |
| CSCC=CC(=O)CC([O])=O | CSCC=CC(=O)CC(=O)[O-] | 91.6 |
| CC(=O)NCC=CC([O])=O | CC(=O)NCC=CC(=O)[O-] | 92.0 |